## Conformers (calculated, isolated molecules, atoms numbered as in the SMILES, hydrogens last, from a machine-learned potential, ±0.004 eV)

### c1ccc(/N=N/c2cccc3nccnc23)cc1

{"conformer": "1", "shape": "C3-C4-N5-N6 4°; N5-N6-C7-C8 -29°", "delta_e_ev": 0.000}
{"conformer": "2", "shape": "C3-C4-N5-N6 -173°; N5-N6-C7-C8 -133°", "delta_e_ev": 0.081}

### O=C(O)N(F)CCO

{"conformer": "1", "shape": "O1-C2-O3-H9 1°; O1-C2-N4-F5 165°; C2-N4-C6-C7 -71°; N4-C6-C7-O8 89°; C6-C7-O8-H14 -59°; hydrogen bond O8-H···O1 1.89 Å", "delta_e_ev": 0.000}
{"conformer": "2", "shape": "O1-C2-O3-H9 178°; O1-C2-N4-F5 -165°; C2-N4-C6-C7 75°; N4-C6-C7-O8 -89°; C6-C7-O8-H14 59°; hydrogen bond O8-H···O1 1.90 Å", "delta_e_ev": 0.006}
{"conformer": "3", "shape": "O1-C2-O3-H9 0°; O1-C2-N4-F5 162°; C2-N4-C6-C7 -163°; N4-C6-C7-O8 -76°; C6-C7-O8-H14 59°", "delta_e_ev": 0.030}
{"conformer": "4", "shape": "O1-C2-O3-H9 -1°; O1-C2-N4-F5 -162°; C2-N4-C6-C7 -65°; N4-C6-C7-O8 -177°; C6-C7-O8-H14 -177°", "delta_e_ev": 0.076}
{"conformer": "5", "shape": "O1-C2-O3-H9 1°; O1-C2-N4-F5 161°; C2-N4-C6-C7 -162°; N4-C6-C7-O8 71°; C6-C7-O8-H14 -166°", "delta_e_ev": 0.084}

### NCc1nccc(Cl)n1

{"conformer": "1", "shape": "H10-N1-C2-C3 -51°; N1-C2-C3-N4 -151°", "delta_e_ev": 0.000}
{"conformer": "2", "shape": "H10-N1-C2-C3 49°; N1-C2-C3-N4 -33°", "delta_e_ev": 0.005}
{"conformer": "3", "shape": "H10-N1-C2-C3 -169°; N1-C2-C3-N4 -148°", "delta_e_ev": 0.030}
{"conformer": "4", "shape": "H10-N1-C2-C3 -166°; N1-C2-C3-N4 29°", "delta_e_ev": 0.031}